## Reaction thermochemistry (calculated, gas phase, 298.15 K, ±3 kJ/mol)

reaction: reaction enthalpy (kJ/mol); ΔG (kJ/mol)
NC(=O)CC(=O)NCBr + O -> N + O=C(O)CC(=O)NCBr: 12.0; 12.4
NC(=O)CC(=O)NCBr + N -> NCNC(=O)CC(N)=O + Br: 6.9; 10.0
NC(=O)CC(=O)NCBr + ClCl -> NC(=O)CC(=O)NC(Cl)Br + Cl: -104.0; -101.0
NC(=O)CC(=O)NCBr + O -> NC(=O)CC(=O)O + NCBr: 15.3; 8.9